# Bonds broken and formed (calculated, gas phase, 298.15 K, bond dissociation enthalpies in kJ/mol, ±2 kJ/mol)

CC(C)(C)N1CCN(C#N)CC1 + hydrogen, [H][H] → CC(C)(C)N1CCNCC1 + hydrogen cyanide, C#N
Broken: N-C in CC(C)(C)N1CCN(C#N)CC1 464.8, H-H in hydrogen, [H][H] 435.4
Formed: N-H in CC(C)(C)N1CCNCC1 397.4, C-H in hydrogen cyanide, C#N 528.3
ΔH = 900.2 - 925.7 = -25.5 kJ/mol